Conformers, computed (isolated molecules, atoms numbered as in the SMILES, hydrogens last, ±0.1 kcal/mol)

**C=Cc1c(C(=O)O)cnnc1Cl**

conformer: shape, energy above the lowest (kcal/mol)
- 1: C1-C2-C3-C4 -43°; C3-C4-C5-O6 129°; C4-C5-O7-H16 -179°, 0.00
- 2: C1-C2-C3-C4 128°; C3-C4-C5-O6 14°; C4-C5-O7-H16 -179°, 0.02
- 3: C1-C2-C3-C4 135°; C3-C4-C5-O6 160°; C4-C5-O7-H16 -178°, 1.10
- 4: C1-C2-C3-C4 -47°; C3-C4-C5-O6 154°; C4-C5-O7-H16 12°, 3.04
- 5: C1-C2-C3-C4 123°; C3-C4-C5-O6 152°; C4-C5-O7-H16 2°, 4.16

**CC(=O)NCC(=S)OCC1CC1**

- 1: C1-C2-N4-C5 166°; C2-N4-C5-C6 -91°; N4-C5-C6-S7 -7°; C5-C6-O8-C9 179°; C6-O8-C9-C10 179°, 0.00
- 2: C1-C2-N4-C5 -166°; C2-N4-C5-C6 98°; N4-C5-C6-S7 5°; C5-C6-O8-C9 -180°; C6-O8-C9-C10 179°, 0.03
- 3: C1-C2-N4-C5 169°; C2-N4-C5-C6 -103°; N4-C5-C6-S7 -3°; C5-C6-O8-C9 -180°; C6-O8-C9-C10 83°, 0.40
- 4: C1-C2-N4-C5 176°; C2-N4-C5-C6 172°; N4-C5-C6-S7 -157°; C5-C6-O8-C9 179°; C6-O8-C9-C10 178°, 2.35
- 5: C1-C2-N4-C5 -174°; C2-N4-C5-C6 98°; N4-C5-C6-S7 84°; C5-C6-O8-C9 171°; C6-O8-C9-C10 -80°, 2.60

**CS(=O)(=O)C[C@@H](Br)c1ccco1**

- 1: C1-S2-C5-C6 77°; S2-C5-C6-Br7 168°; C5-C6-C8-C9 130°, 0.00
- 2: C1-S2-C5-C6 -86°; S2-C5-C6-Br7 78°; C5-C6-C8-C9 133°, 1.80
- 3: C1-S2-C5-C6 -168°; S2-C5-C6-Br7 170°; C5-C6-C8-C9 132°, 2.14
- 4: C1-S2-C5-C6 71°; S2-C5-C6-Br7 162°; C5-C6-C8-C9 -50°, 2.52
- 5: C1-S2-C5-C6 -62°; S2-C5-C6-Br7 172°; C5-C6-C8-C9 136°, 3.41

**C[C@@H](CCS)c1ccccc1**

- 1: C1-C2-C3-C4 -178°; C2-C3-C4-S5 62°; C3-C4-S5-H20 65°; C1-C2-C6-C7 124°, 0.00
- 2: C1-C2-C3-C4 179°; C2-C3-C4-S5 64°; C3-C4-S5-H20 -78°; C1-C2-C6-C7 115°, 0.03
- 3: C1-C2-C3-C4 -177°; C2-C3-C4-S5 -179°; C3-C4-S5-H20 -61°; C1-C2-C6-C7 116°, 0.47
- 4: C1-C2-C3-C4 -175°; C2-C3-C4-S5 176°; C3-C4-S5-H20 64°; C1-C2-C6-C7 -63°, 0.56
- 5: C1-C2-C3-C4 -177°; C2-C3-C4-S5 177°; C3-C4-S5-H20 177°; C1-C2-C6-C7 116°, 1.05

**FC(F)[C@@H]1C=CCC1**

- 1: F1-C2-C4-C5 -63°, 0.00
- 2: F1-C2-C4-C5 -179°, 0.17
- 3: F1-C2-C4-C5 54°, 0.86

**CC(=O)OCC(=S)OCC1CCC1**

- 1: C1-C2-O4-C5 -174°; C2-O4-C5-C6 78°; O4-C5-C6-S7 172°; C5-C6-O8-C9 -178°; C6-O8-C9-C10 175°, 0.00
- 2: C1-C2-O4-C5 176°; C2-O4-C5-C6 -69°; O4-C5-C6-S7 169°; C5-C6-O8-C9 175°; C6-O8-C9-C10 -84°, 0.56
- 3: C1-C2-O4-C5 -178°; C2-O4-C5-C6 69°; O4-C5-C6-S7 -169°; C5-C6-O8-C9 -176°; C6-O8-C9-C10 176°, 0.57
- 4: C1-C2-O4-C5 -173°; C2-O4-C5-C6 77°; O4-C5-C6-S7 6°; C5-C6-O8-C9 178°; C6-O8-C9-C10 -85°, 0.85
- 5: C1-C2-O4-C5 -174°; C2-O4-C5-C6 81°; O4-C5-C6-S7 2°; C5-C6-O8-C9 -180°; C6-O8-C9-C10 -180°, 0.96